Computed positions (Å) and forces (meV/Å, ±9), distorted molecules. Atoms in the order of the SMILES, hydrogens last

COS(=O)(=O)OCc1ccc(C(F)(F)F)cc1

Energy above the relaxed shape: 379 meV

atom	x (Å)	y (Å)	z (Å)	Fx (meV/Å)	Fy (meV/Å)	Fz (meV/Å)
C1	-0.004	-0.870	-2.663	-2	-20	23
O2	-0.500	0.423	-2.258	-2	23	0
S3	-2.054	0.606	-2.258	14	-30	8
O4	-2.606	0.013	-3.415	-12	-6	-21
O5	-2.265	1.962	-1.915	-1	20	10
O6	-2.517	-0.316	-1.068	8	1	-6
C7	-2.371	0.198	0.285	-2	15	17
C8	-0.950	0.151	0.757	101	98	9
C9	-0.193	1.316	0.829	-31	-1	-7
C10	1.134	1.267	1.241	15	-23	8
C11	1.703	0.044	1.573	11	9	1
C12	3.122	-0.029	2.055	-19	-10	22
F13	3.765	-1.083	1.537	8	-16	-12
F14	3.180	-0.159	3.388	0	1	-2
F15	3.821	1.061	1.736	12	23	-8
C16	0.955	-1.129	1.504	63	110	7
C17	-0.369	-1.071	1.099	3473	5361	317
H18	1.075	-0.788	-2.601	-4	2	0
H19	-0.366	-1.634	-1.978	9	10	-6
H20	-0.323	-1.083	-3.677	-3	-4	-21
H21	-3.004	-0.464	0.868	-15	0	-2
H22	-2.769	1.210	0.313	5	-23	-4
H23	-0.637	2.258	0.543	1	19	0
H24	1.724	2.169	1.293	-5	-2	-3
H25	1.408	-2.074	1.768	-19	5	-9
H26	-0.887	-1.869	1.052	-3605	-5564	-322

O=C1NC(=O)[C@@H]([SiH3])[C@@H]1F

Energy above the relaxed shape: 7123 meV

atom	x (Å)	y (Å)	z (Å)	Fx (meV/Å)	Fy (meV/Å)	Fz (meV/Å)
O1	-0.030	-3.135	-0.005	-234	5750	-389
C2	-0.094	-1.828	0.205	-672	-6388	-452
N3	0.146	-1.311	1.388	-2267	5872	-4229
C4	-0.198	0.352	1.327	-3894	-16828	-22463
O5	0.021	0.851	2.177	4957	14896	22616
C6	-0.547	0.667	-0.176	8825	-8754	1028
Si7	0.856	1.531	-0.799	-325	4256	1518
C8	-0.634	-0.712	-0.854	-5493	-254	7541
F9	-2.297	-0.962	-0.970	4236	417	184
H10	0.433	-1.474	2.270	1202	-2061	2929
H11	-1.309	1.111	-0.037	-10391	6034	471
H12	1.983	0.831	-0.883	3114	-2152	476
H13	0.990	2.901	-0.159	97	-797	-50
H14	0.551	1.722	-2.078	-898	772	-3702
H15	-0.265	-0.951	-1.714	1745	-763	-5479

COC[C@@H]1C=CCC[C@@H]1c1ccccc1

Energy above the relaxed shape: 2062 meV

atom	x (Å)	y (Å)	z (Å)	Fx (meV/Å)	Fy (meV/Å)	Fz (meV/Å)
C1	-0.479	3.033	-1.105	-3902	-6015	-592
O2	-0.215	2.046	-0.150	1106	-170	1173
C3	-1.281	1.202	0.070	236	-972	1567
C4	-0.976	0.125	1.162	92	1082	-1439
C5	-0.810	0.739	2.455	1887	1669	3634
C6	0.362	0.715	3.182	-3076	1093	952
C7	1.566	0.071	2.772	2519	954	-3845
C8	1.605	-0.213	1.205	-3179	2845	1138
C9	0.189	-0.796	0.851	1836	712	-2520
C10	0.135	-1.210	-0.636	1724	891	394
C11	0.879	-0.613	-1.684	-1063	481	2214
C12	0.689	-1.063	-2.986	1744	1968	-675
C13	-0.068	-2.115	-3.338	-2139	-1676	5652
C14	-0.754	-2.797	-2.208	1435	1221	-2871
C15	-0.606	-2.308	-0.941	-2131	-2282	1529
H16	-0.608	2.429	-2.013	-335	912	-482
H17	0.299	3.570	-1.154	5713	4224	-524
H18	-1.325	3.562	-0.836	-1862	1260	257
H19	-2.121	1.758	0.437	-805	484	156
H20	-1.580	0.642	-0.781	-211	-231	-1333
H21	-1.894	-0.441	1.157	-388	-555	20
H22	-1.579	1.375	2.935	40	-694	-652
H23	0.394	1.142	4.227	-343	-215	-1351
H24	1.714	-0.830	3.229	303	-2545	1510
H25	2.476	0.650	2.973	-316	163	313
H26	2.439	-0.766	0.899	905	-1236	-340
H27	1.633	0.777	0.661	239	-874	754
H28	0.063	-1.666	1.422	-246	-1410	818
H29	1.444	0.278	-1.352	-107	-633	-997
H30	1.193	-0.521	-3.773	182	78	-87
H31	-0.206	-2.463	-4.273	-264	-895	-2968
H32	-1.330	-3.666	-2.423	-375	-455	20
H33	-1.140	-2.849	-0.076	778	814	-1426

O=Cc1ccc(O)[nH]1

Energy above the relaxed shape: 7765 meV

atom	x (Å)	y (Å)	z (Å)	Fx (meV/Å)	Fy (meV/Å)	Fz (meV/Å)
O1	-2.046	1.406	1.819	308	44	-222
C2	-0.898	1.521	1.433	893	-2570	-1450
C3	-0.219	0.443	0.429	5991	17846	9690
C4	1.167	0.720	-0.026	-10995	-8966	-3193
C5	1.158	-0.264	-1.039	-15923	4577	11713
C6	0.022	-1.136	-0.666	3218	1621	-3626
O7	-0.345	-2.265	-1.170	2463	-5397	-5087
N8	-0.852	-0.508	0.131	-7179	-12012	-2863
H9	-0.242	2.325	1.798	52	4	-244
H10	1.717	1.397	0.236	5760	7468	2623
H11	1.795	-0.596	-1.445	15413	-7733	-10260
H12	0.475	-2.702	-2.013	-3728	2351	4118
H13	-1.832	-1.054	0.518	3729	2768	-1200

O/C=C/C=C\c1ccccc1

Energy above the relaxed shape: 2441 meV

atom	x (Å)	y (Å)	z (Å)	Fx (meV/Å)	Fy (meV/Å)	Fz (meV/Å)
O1	3.266	2.712	-1.133	-296	-113	40
C2	1.925	2.795	-0.948	-339	328	-9
C3	1.104	1.776	-0.659	4097	-2496	19
C4	-0.216	1.676	-0.443	-864	12282	-3121
C5	-1.242	1.050	-0.170	-4411	-6014	2185
C6	-0.990	-0.346	0.215	-912	-1095	388
C7	0.071	-0.715	1.048	-74	43	-28
C8	0.274	-2.045	1.395	29	-53	-35
C9	-0.582	-3.033	0.921	-4	14	-6
C10	-1.656	-2.678	0.110	2	-22	-20
C11	-1.860	-1.347	-0.231	94	-107	43
H12	3.539	1.796	-1.026	0	-30	7
H13	1.573	3.810	-1.061	-79	10	14
H14	1.510	0.776	-0.560	1165	-156	-154
H15	-0.687	2.966	-0.760	1260	-2981	759
H16	-2.283	1.347	-0.204	351	389	-133
H17	0.719	0.050	1.452	6	9	36
H18	1.096	-2.309	2.047	-10	2	-7
H19	-0.423	-4.067	1.191	-2	-2	11
H20	-2.334	-3.436	-0.254	1	-10	3
H21	-2.697	-1.075	-0.861	-14	2	9

C=CC[C@@H](C=C)O/C=C\OC

Energy above the relaxed shape: 474 meV

atom	x (Å)	y (Å)	z (Å)	Fx (meV/Å)	Fy (meV/Å)	Fz (meV/Å)
C1	2.323	2.959	0.520	-1487	1550	183
C2	1.480	1.980	0.804	-55	-1495	584
C3	1.878	0.507	0.918	2092	1332	-2408
C4	1.157	-0.350	-0.122	709	-748	1024
C5	1.640	-1.795	-0.050	-533	1723	162
C6	2.209	-2.422	-1.051	83	435	-1621
O7	-0.210	-0.269	0.240	911	1004	1546
C8	-1.045	-0.773	-0.623	-1199	-1543	-2406
C9	-2.357	-0.581	-0.634	-1446	1044	1120
O10	-2.947	0.252	0.316	286	-128	-207
C11	-4.372	0.279	0.335	968	-2449	-3107
H12	1.949	4.003	0.486	360	-822	-47
H13	3.347	2.813	0.359	1287	-302	-251
H14	0.440	2.166	1.011	-187	235	-95
H15	3.003	0.441	0.708	-1432	-6	235
H16	1.735	0.103	1.873	-491	-476	1477
H17	1.315	0.058	-1.111	-27	113	-411
H18	1.524	-2.247	0.909	-105	-387	534
H19	2.532	-3.422	-0.961	405	-928	94
H20	2.322	-1.956	-2.046	-60	-210	693
H21	-0.660	-1.418	-1.413	102	94	199
H22	-3.041	-1.022	-1.351	364	-70	-17
H23	-4.669	0.975	1.023	-672	1610	1688
H24	-4.754	0.536	-0.690	190	-2	847
H25	-4.746	-0.734	0.559	-66	422	181